Deprotonation enthalpies (calculated, gas phase, 298.15 K, from a machine-learned potential, ±2 kJ/mol):

**CNC(=O)C(N)O**

ion formed	atom	deprotonation enthalpy (kJ/mol)
C[N-]C(=O)C(N)O	N	1478.9
CNC(=O)C(N)[O-]	O	1508.9
CNC(=O)C([NH-])O	N	1565.1
CNC(=O)[C-](N)O	C	1590.4

**CNC(=O)C(N)OC(C)=O**

ion formed	atom	deprotonation enthalpy (kJ/mol)
C[N-]C(=O)C(N)OC(C)=O	N	1476.0
[CH2-]C(=O)OC(N)C(=O)NC	C	1514.4
CNC(=O)[C-](N)OC(C)=O	C	1579.2

**CNC(=O)C(N)S**

ion formed	atom	deprotonation enthalpy (kJ/mol)
CNC(=O)C(N)[S-]	S	1422.6
C[N-]C(=O)C(N)S	N	1472.8
CNC(=O)[C-](N)S	C	1533.0

**CNC(=O)C(N)S(C)(=O)=O**

ion formed	atom	deprotonation enthalpy (kJ/mol)
C[N-]C(=O)C(N)S(C)(=O)=O	N	1445.9
CNC(=O)[C-](N)S(C)(=O)=O	C	1459.8
[CH2-]S(=O)(=O)C(N)C(=O)NC	C	1487.9

**CNC(=O)C(N)S(C)=O**

ion formed	atom	deprotonation enthalpy (kJ/mol)
C[N-]C(=O)C(N)S(C)=O	N	1456.0
CNC(=O)[C-](N)S(C)=O	C	1505.9
[CH2-]S(=O)C(N)C(=O)NC	C	1515.5

**CNC(=O)C(N)SC**

ion formed	atom	deprotonation enthalpy (kJ/mol)
C[N-]C(=O)C(N)SC	N	1480.8
CNC(=O)[C-](N)SC	C	1530.3

**CNC(=O)C(N)[N+](=O)[O-]**

ion formed	atom	deprotonation enthalpy (kJ/mol)
CNC(=O)[C-](N)[N+](=O)[O-]	C	1390.1
C[N-]C(=O)C(N)[N+](=O)[O-]	N	1439.8

**CNC(=O)C(N)c1ccc(C(F)(F)F)cc1**

ion formed	atom	deprotonation enthalpy (kJ/mol)
C[N-]C(=O)C(N)c1ccc(C(F)(F)F)cc1	N	1456.4
CNC(=O)[C-](N)c1ccc(C(F)(F)F)cc1	C	1467.5
CNC(=O)C([NH-])c1ccc(C(F)(F)F)cc1	N	1533.7